Binding of pairs of molecules, computed (isolated molecules, best geometry found, against the relaxed molecules far apart, machine-learned potential, ±0.4 kJ/mol)

pair: energy gained on contact (kJ/mol)
Fc1ccccc1 (fluorobenzene) with O=S=O (sulfur dioxide): 16
C[SiH2]Cl with NC=O (formamide): 22
c1ccoc1 (furan) with CS(C)(=O)=O (dimethyl sulfone): 22
O=C(O)[C@@H]1CO1 with Nc1ccccc1 (aniline): 46